Calculated reaction enthalpies from bond strengths (gas phase, 298.15 K, bond dissociation enthalpies in kJ/mol, machine-learned potential, ±3 kJ/mol):

CC(=O)C=Cn1ncc(OC(F)(F)F)c1C + chlorine, ClCl → CC(=O)C=Cn1nc(Cl)c(OC(F)(F)F)c1C + hydrogen chloride, Cl
Broken: C-H in CC(=O)C=Cn1ncc(OC(F)(F)F)c1C 494.8, Cl-Cl in chlorine, ClCl 242.0
Formed: C-Cl in CC(=O)C=Cn1nc(Cl)c(OC(F)(F)F)c1C 417.1, H-Cl in hydrogen chloride, Cl 431.1
ΔH = 736.8 - 848.2 = -111.4 kJ/mol